# Computed isomers (gas phase, 298.15 K)

## C9H16BrNO (±0.01 eV)

{"isomer": "C=C[C@H]1CNC[C@H](Br)[C@H]1CCO", "enthalpy_above_the_lowest_of_these_ev": 0.063}
{"isomer": "C=C[C@H]1CNC[C@@H](Br)[C@H]1CCO", "enthalpy_above_the_lowest_of_these_ev": 0.059}
{"isomer": "C=C[C@H]1CNC[C@@H](Br)[C@@H]1CCO", "enthalpy_above_the_lowest_of_these_ev": 0.006}
{"isomer": "C=C[C@H]1CNC[C@H](Br)[C@@H]1CCO", "enthalpy_above_the_lowest_of_these_ev": 0.000}

## C7H12O3S (±0.009 eV)

{"isomer": "C=C(CO/C=C\\C)S(C)(=O)=O", "enthalpy_above_the_lowest_of_these_ev": 0.004}
{"isomer": "C=C(CO/C=C/C)S(C)(=O)=O", "enthalpy_above_the_lowest_of_these_ev": 0.000}

## C10H10N4 (±0.03 eV)

{"isomer": "c1nc2c(c3cnnnc13)CCCC2", "enthalpy_above_the_lowest_of_these_ev": 1.082}
{"isomer": "CC(C)(C)c1nc(C#N)cc(C#N)n1", "enthalpy_above_the_lowest_of_these_ev": 0.200}
{"isomer": "CN(C)c1ccc2nc(C#N)[nH]c2c1", "enthalpy_above_the_lowest_of_these_ev": 0.000}

## C9H18O2S (±0.02 eV)

{"isomer": "C[C@H]1CCCCS[C@@H]1OCCO", "enthalpy_above_the_lowest_of_these_ev": 0.582}
{"isomer": "CS[C@]1(C)CCCO[C@@H](CO)C1", "enthalpy_above_the_lowest_of_these_ev": 0.528}
{"isomer": "CS(=O)(=O)C1CCCCCCC1", "enthalpy_above_the_lowest_of_these_ev": 0.357}
{"isomer": "C[C@H]1CCCCC[C@@H]1S(C)(=O)=O", "enthalpy_above_the_lowest_of_these_ev": 0.186}
{"isomer": "C[C@H](C1CCCCC1)S(C)(=O)=O", "enthalpy_above_the_lowest_of_these_ev": 0.000}

## C12H16N2O3 (±0.03 eV)

{"isomer": "CC(C)(C)c1cccc(NC(=O)C[N+](=O)[O-])c1", "enthalpy_above_the_lowest_of_these_ev": 2.351}
{"isomer": "CC(C)(C)CC(=O)Nc1cccc([N+](=O)[O-])c1", "enthalpy_above_the_lowest_of_these_ev": 2.215}
{"isomer": "CC(=O)OCC(=O)Nc1cccc(N(C)C)c1", "enthalpy_above_the_lowest_of_these_ev": 0.000}

## C11H10O3 (±0.01 eV)

{"isomer": "C#CC[C@H]1COC(=O)[C@H]1c1ccco1", "enthalpy_above_the_lowest_of_these_ev": 0.007}
{"isomer": "C#CC[C@H]1COC(=O)[C@@H]1c1ccco1", "enthalpy_above_the_lowest_of_these_ev": 0.000}

## C12H18S (±0.01 eV)

{"isomer": "CC(C)[C@H]1CC[C@@H](c2cccs2)C1", "enthalpy_above_the_lowest_of_these_ev": 0.004}
{"isomer": "CC(C)[C@H]1CC[C@H](c2cccs2)C1", "enthalpy_above_the_lowest_of_these_ev": 0.000}

## C20H23NO2S (±0.015 eV)

{"isomer": "O=S(=O)(N[C@H]1CCc2ccccc2C1)[C@H]1CCCc2ccccc21", "enthalpy_above_the_lowest_of_these_ev": 0.000}
{"isomer": "O=S(=O)(N[C@H]1CCc2ccccc2C1)[C@@H]1CCCc2ccccc21", "enthalpy_above_the_lowest_of_these_ev": 0.000}